Conformers (computed, isolated molecules, atoms numbered as in the SMILES, hydrogens last, ±0.004 eV)

Nc1ccc(C(=O)CC(=O)OCS(N)(=O)=O)nn1:

| conformer | shape | ΔE (eV) |
| --- | --- | --- |
| 1 | H19-N1-C2-C3 22°; C4-C5-C6-O7 2°; C5-C6-C8-C9 173°; C6-C8-C9-O10 99°; C8-C9-O11-C12 174°; hydrogen bond N14-H···O7 2.03 Å | 0.000 |
| 2 | H19-N1-C2-C3 169°; C4-C5-C6-O7 7°; C5-C6-C8-C9 50°; C6-C8-C9-O10 43°; C8-C9-O11-C12 168°; hydrogen bond N14-H···N18 2.23 Å | 0.027 |
| 3 | H19-N1-C2-C3 22°; C4-C5-C6-O7 1°; C5-C6-C8-C9 59°; C6-C8-C9-O10 37°; C8-C9-O11-C12 179°; hydrogen bond N14-H···N18 2.16 Å | 0.036 |
| 4 | H19-N1-C2-C3 -23°; C4-C5-C6-O7 3°; C5-C6-C8-C9 84°; C6-C8-C9-O10 153°; C8-C9-O11-C12 -165°; hydrogen bond N14-H···N18 2.28 Å | 0.116 |
| 5 | H19-N1-C2-C3 168°; C4-C5-C6-O7 3°; C5-C6-C8-C9 62°; C6-C8-C9-O10 28°; C8-C9-O11-C12 -175° | 0.178 |

CC(C)CC(=O)Cc1ccccc1:

| conformer | shape | ΔE (eV) |
| --- | --- | --- |
| 1 | C1-C2-C4-C5 68°; C2-C4-C5-O6 24°; C4-C5-C7-C8 77°; C5-C7-C8-C9 64° | 0.000 |
| 2 | C1-C2-C4-C5 -170°; C2-C4-C5-O6 19°; C4-C5-C7-C8 74°; C5-C7-C8-C9 60° | 0.003 |
| 3 | C1-C2-C4-C5 -58°; C2-C4-C5-O6 121°; C4-C5-C7-C8 -58°; C5-C7-C8-C9 112° | 0.039 |
| 4 | C1-C2-C4-C5 175°; C2-C4-C5-O6 115°; C4-C5-C7-C8 98°; C5-C7-C8-C9 58° | 0.040 |